# Bond lengths and angles (calculated, gas phase, atoms numbered as in the SMILES, hydrogens last)

## C=C[C@H](O/C=C/S)Oc1ccccc1

| bond | length (Å) |
| --- | --- |
| C1=C2 | 1.329 |
| C2-C3 | 1.499 |
| C3-O4 | 1.422 |
| O4-C5 | 1.363 |
| C5=C6 | 1.333 |
| C6-S7 | 1.759 |
| C3-O8 | 1.395 |
| O8-C9 | 1.375 |
| C9:C10 | 1.392 |
| C10:C11 | 1.386 |
| C11:C12 | 1.393 |
| C12:C13 | 1.387 |
| C13:C14 | 1.394 |
| C14:C9 | 1.390 |
| C1-H15 | 1.079 |
| C1-H16 | 1.080 |
| C2-H17 | 1.083 |
| C3-H18 | 1.092 |
| C5-H19 | 1.082 |
| C6-H20 | 1.081 |
| S7-H21 | 1.339 |
| C10-H22 | 1.081 |
| C11-H23 | 1.081 |
| C12-H24 | 1.080 |
| C13-H25 | 1.081 |
| C14-H26 | 1.079 |

| angle | value (degrees) |
| --- | --- |
| C1-C2-C3 | 124.8 |
| C2-C3-O4 | 110.9 |
| C2-C3-O8 | 109.0 |
| O4-C3-O8 | 112.1 |
| C3-O4-C5 | 114.9 |
| O4-C5-C6 | 120.5 |
| C5-C6-S7 | 119.8 |
| C3-O8-C9 | 118.0 |
| O8-C9-C10 | 115.1 |
| O8-C9-C14 | 124.2 |
| C10-C9-C14 | 120.6 |
| C9-C10-C11 | 119.7 |
| C10-C11-C12 | 120.4 |
| C11-C12-C13 | 119.4 |

## C=C[C@H](O/C=C\S)Oc1ccccc1

| bond | length (Å) |
| --- | --- |
| C1=C2 | 1.330 |
| C2-C3 | 1.500 |
| C3-O4 | 1.412 |
| O4-C5 | 1.371 |
| C5=C6 | 1.332 |
| C6-S7 | 1.750 |
| C3-O8 | 1.404 |
| O8-C9 | 1.376 |
| C9:C10 | 1.393 |
| C10:C11 | 1.386 |
| C11:C12 | 1.393 |
| C12:C13 | 1.387 |
| C13:C14 | 1.394 |
| C14:C9 | 1.391 |
| C1-H15 | 1.081 |
| C1-H16 | 1.080 |
| C2-H17 | 1.082 |
| C3-H18 | 1.093 |
| C5-H19 | 1.079 |
| C6-H20 | 1.078 |
| S7-H21 | 1.337 |
| C10-H22 | 1.080 |
| C11-H23 | 1.081 |
| C12-H24 | 1.080 |
| C13-H25 | 1.081 |
| C14-H26 | 1.078 |

| angle | value (degrees) |
| --- | --- |
| C1-C2-C3 | 123.8 |
| C2-C3-O4 | 113.1 |
| C2-C3-O8 | 106.7 |
| O4-C3-O8 | 112.5 |
| C3-O4-C5 | 115.8 |
| O4-C5-C6 | 120.4 |
| C5-C6-S7 | 125.8 |
| C3-O8-C9 | 117.9 |
| O8-C9-C10 | 115.1 |
| O8-C9-C14 | 124.3 |
| C10-C9-C14 | 120.6 |
| C9-C10-C11 | 119.7 |
| C10-C11-C12 | 120.4 |
| C11-C12-C13 | 119.3 |

## C=C[C@H](O/C=C/S)P(C)C

| bond | length (Å) |
| --- | --- |
| C1=C2 | 1.332 |
| C2-C3 | 1.496 |
| C3-O4 | 1.426 |
| O4-C5 | 1.356 |
| C5=C6 | 1.335 |
| C6-S7 | 1.759 |
| C3-P8 | 1.863 |
| P8-C9 | 1.834 |
| P8-C10 | 1.833 |
| C1-H11 | 1.081 |
| C1-H12 | 1.080 |
| C2-H13 | 1.084 |
| C3-H14 | 1.098 |
| C5-H15 | 1.084 |
| C6-H16 | 1.081 |
| S7-H17 | 1.339 |
| C9-H18 | 1.089 |
| C9-H19 | 1.090 |
| C9-H20 | 1.089 |
| C10-H21 | 1.089 |
| C10-H22 | 1.089 |
| C10-H23 | 1.089 |

| angle | value (degrees) |
| --- | --- |
| C1-C2-C3 | 124.6 |
| C2-C3-O4 | 112.4 |
| C2-C3-P8 | 110.0 |
| O4-C3-P8 | 110.4 |
| C3-O4-C5 | 114.9 |
| O4-C5-C6 | 121.3 |
| C5-C6-S7 | 119.7 |
| C3-P8-C9 | 98.7 |
| C3-P8-C10 | 99.3 |
| C9-P8-C10 | 99.9 |

## C=C[C@H](O/C=C/S)[S@](C)=O

| bond | length (Å) |
| --- | --- |
| C1=C2 | 1.331 |
| C2-C3 | 1.487 |
| C3-O4 | 1.404 |
| O4-C5 | 1.361 |
| C5=C6 | 1.336 |
| C6-S7 | 1.763 |
| C3-S8 | 1.863 |
| S8-C9 | 1.792 |
| S8=O10 | 1.483 |
| C1-H11 | 1.080 |
| C1-H12 | 1.080 |
| C2-H13 | 1.082 |
| C3-H14 | 1.094 |
| C5-H15 | 1.080 |
| C6-H16 | 1.079 |
| S7-H17 | 1.339 |
| C9-H18 | 1.089 |
| C9-H19 | 1.087 |
| C9-H20 | 1.087 |

| angle | value (degrees) |
| --- | --- |
| C1-C2-C3 | 124.2 |
| C2-C3-O4 | 111.0 |
| C2-C3-S8 | 110.6 |
| O4-C3-S8 | 110.2 |
| C3-O4-C5 | 118.3 |
| O4-C5-C6 | 128.0 |
| C5-C6-S7 | 118.6 |
| C3-S8-C9 | 96.6 |
| C3-S8-O10 | 104.9 |
| C9-S8-O10 | 107.8 |

## C=C[C@H](O/C=C/S)[S@@](C)=O

| bond | length (Å) |
| --- | --- |
| C1=C2 | 1.331 |
| C2-C3 | 1.489 |
| C3-O4 | 1.398 |
| O4-C5 | 1.370 |
| C5=C6 | 1.332 |
| C6-S7 | 1.759 |
| C3-S8 | 1.857 |
| S8-C9 | 1.792 |
| S8=O10 | 1.483 |
| C1-H11 | 1.080 |
| C1-H12 | 1.080 |
| C2-H13 | 1.083 |
| C3-H14 | 1.095 |
| C5-H15 | 1.081 |
| C6-H16 | 1.081 |
| S7-H17 | 1.339 |
| C9-H18 | 1.087 |
| C9-H19 | 1.087 |
| C9-H20 | 1.088 |

| angle | value (degrees) |
| --- | --- |
| C1-C2-C3 | 124.2 |
| C2-C3-O4 | 111.0 |
| C2-C3-S8 | 109.5 |
| O4-C3-S8 | 112.1 |
| C3-O4-C5 | 116.2 |
| O4-C5-C6 | 119.8 |
| C5-C6-S7 | 119.6 |
| C3-S8-C9 | 96.5 |
| C3-S8-O10 | 105.8 |
| C9-S8-O10 | 106.7 |

## C=C[C@H](O/C=C/S)[N+](=O)[O-]

| bond | length (Å) |
| --- | --- |
| C1=C2 | 1.329 |
| C2-C3 | 1.488 |
| C3-O4 | 1.381 |
| O4-C5 | 1.366 |
| C5=C6 | 1.335 |
| C6-S7 | 1.762 |
| C3-N8 | 1.540 |
| N8=O9 | 1.220 |
| N8-O10 | 1.213 |
| C1-H11 | 1.081 |
| C1-H12 | 1.079 |
| C2-H13 | 1.082 |
| C3-H14 | 1.089 |
| C5-H15 | 1.079 |
| C6-H16 | 1.081 |
| S7-H17 | 1.339 |

| angle | value (degrees) |
| --- | --- |
| C1-C2-C3 | 122.0 |
| C2-C3-O4 | 109.3 |
| C2-C3-N8 | 107.7 |
| O4-C3-N8 | 109.6 |
| C3-O4-C5 | 117.1 |
| O4-C5-C6 | 127.0 |
| C5-C6-S7 | 118.7 |
| C3-N8-O9 | 115.7 |
| C3-N8-O10 | 117.7 |
| O9-N8-O10 | 126.6 |